Bonds broken and formed (computed, isolated molecules, 298.15 K, bond dissociation enthalpies in kcal/mol, ±0.5 kcal/mol):

O=C1C=CCC(CF)C1 + C → CCF + O=C1C=CCCC1: ΔH 3.9 kcal/mol
  broken: C-C in O=C1C=CCC(CF)C1 90.6, C-H in C 104.7
  formed: C-C in CCF 92.8, C-H in O=C1C=CCCC1 98.6

O=C1C=CCC(O)C1 + CCl → C + O=C1C=CC(Cl)C(O)C1: ΔH -5.9 kcal/mol
  broken: H-C in O=C1C=CCC(O)C1 84.6, C-Cl in CCl 83.6
  formed: H-C in C 104.7, C-Cl in O=C1C=CC(Cl)C(O)C1 69.4